Bond lengths and angles of Clc1snnc1Sc1ccccc1, computed (gas phase, atoms numbered as in the SMILES, hydrogens last)

bond     length (Å)
Cl1-C2   1.694
C2:S3    1.691
S3:N4    1.688
N4:N5    1.286
N5:C6    1.369
C6-S7    1.749
S7-C8    1.775
C8:C9    1.392
C9:C10   1.391
C10:C11  1.390
C11:C12  1.392
C12:C13  1.389
C6:C2    1.377
C13:C8   1.394

angle      value (degrees)
Cl1-C2-S3  124.4
Cl1-C2-C6  127.0
S3-C2-C6   108.6
C2-S3-N4   92.3
S3-N4-N5   111.8
N4-N5-C6   114.4
N5-C6-S7   120.9
N5-C6-C2   112.9
S7-C6-C2   126.2
C6-S7-C8   100.2
S7-C8-C9   118.0
S7-C8-C13  121.6
C9-C8-C13  120.3
C8-C9-C10  119.7